Bond strengths of CP(C)C(CN)CBr, calculated (gas phase, 298.15 K, machine-learned potential, ±0.02 eV)

bond,radicals formed,bond dissociation enthalpy (eV)
C-P,methyl radical ([CH3]) + C[P]C(CN)CBr,3.226
C-P,C[P]C + NC[CH]CBr,2.948
C-C,CP(C)[CH]CBr + [CH2]N,3.233
C-N,[CH2]C(CBr)P(C)C + amino radical ([NH2]),3.670
C-C,CP(C)[CH]CN + [CH2]Br,3.670
C-Br,[CH2]C(CN)P(C)C + bromine atom ([Br]),3.033
C-H,[CH2]P(C)C(CN)CBr + hydrogen atom ([H]),4.218
C-H,CP(C)[C](CN)CBr + hydrogen atom ([H]),3.957
C-H,CP(C)C([CH]N)CBr + hydrogen atom ([H]),3.942
N-H,CP(C)C(C[NH])CBr + hydrogen atom ([H]),4.299
C-H,CP(C)C([CH]Br)CN + hydrogen atom ([H]),4.234